**Reaction thermochemistry (calculated, gas phase, 298.15 K, machine-learned potential, ±3 kJ/mol)**

{"reaction": "COC(=O)C(O)C=Cc1ccncc1 + O[N+](=O)[O-] (nitric acid) → COC(=O)C(O)C=Cc1ccncc1[N+](=O)[O-] + O (water)", "type": "nitration of the aromatic ring with nitric acid", "heat_of_reaction_kj_per_mol": -104.6, "delta_g_kj_per_mol": -94.9}
{"reaction": "COC(=O)C(O)C=Cc1ccncc1 + Cl (hydrogen chloride) → COC(=O)C(O)CC(Cl)c1ccncc1", "type": "addition of hydrogen chloride to the C=C bond", "heat_of_reaction_kj_per_mol": -54.9, "delta_g_kj_per_mol": -9.4}
{"reaction": "COC(=O)C(O)C=Cc1ccncc1 + ClCl (chlorine) → COC(=O)C(O)C=Cc1ccnc(Cl)c1 + Cl (hydrogen chloride)", "type": "chlorination of the aromatic ring", "heat_of_reaction_kj_per_mol": -129.1, "delta_g_kj_per_mol": -125.8}
{"reaction": "COC(=O)C(O)C=Cc1ccncc1 + Br (hydrogen bromide) → COC(=O)C(O)CC(Br)c1ccncc1", "type": "addition of hydrogen bromide to the C=C bond", "heat_of_reaction_kj_per_mol": -64.8, "delta_g_kj_per_mol": -18.6}
{"reaction": "COC(=O)C(O)C=Cc1ccncc1 + ClCl (chlorine) → COC(=O)C(O)C=Cc1ccncc1Cl + Cl (hydrogen chloride)", "type": "chlorination of the aromatic ring", "heat_of_reaction_kj_per_mol": -114.0, "delta_g_kj_per_mol": -111.3}
{"reaction": "COC(=O)C(O)C=Cc1ccncc1 + O (water) → COC(=O)C(O)CC(O)c1ccncc1", "type": "addition of water to the C=C bond", "heat_of_reaction_kj_per_mol": -42.8, "delta_g_kj_per_mol": 8.2}
{"reaction": "COC(=O)C(O)C=Cc1ccncc1 + Br (hydrogen bromide) → COC(=O)C(O)C(Br)Cc1ccncc1", "type": "addition of hydrogen bromide to the C=C bond", "heat_of_reaction_kj_per_mol": -64.1, "delta_g_kj_per_mol": -15.4}
{"reaction": "COC(=O)C(O)C=Cc1ccncc1 + O (water) → CO (methanol) + O=C(O)C(O)C=Cc1ccncc1", "type": "hydrolysis of the C(=O)-O bond", "heat_of_reaction_kj_per_mol": 23.0, "delta_g_kj_per_mol": 17.5}
{"reaction": "COC(=O)C=CC(O)Oc1ccccc1 + BrBr (bromine) → COC(=O)C(Br)C(Br)C(O)Oc1ccccc1", "type": "addition of bromine to the C=C bond", "heat_of_reaction_kj_per_mol": -107.6, "delta_g_kj_per_mol": -55.7}
{"reaction": "COC(=O)C=CC(O)Oc1ccccc1 + O[N+](=O)[O-] (nitric acid) → COC(=O)C=CC(O)Oc1cccc([N+](=O)[O-])c1 + O (water)", "type": "nitration of the aromatic ring with nitric acid", "heat_of_reaction_kj_per_mol": -121.8, "delta_g_kj_per_mol": -112.9}
{"reaction": "COC(=O)C=CC(O)Oc1ccccc1 + Br (hydrogen bromide) → COC(=O)C(Br)CC(O)Oc1ccccc1", "type": "addition of hydrogen bromide to the C=C bond", "heat_of_reaction_kj_per_mol": -59.8, "delta_g_kj_per_mol": -11.6}
{"reaction": "COC(=O)C=CC(O)Oc1ccccc1 + O (water) → CO (methanol) + O=C(O)C=CC(O)Oc1ccccc1", "type": "hydrolysis of the C(=O)-O bond", "heat_of_reaction_kj_per_mol": 21.7, "delta_g_kj_per_mol": 16.3}
{"reaction": "COC(=O)C=CC(O)Oc1ccccc1 + O (water) → COC(=O)CC(O)C(O)Oc1ccccc1", "type": "addition of water to the C=C bond", "heat_of_reaction_kj_per_mol": -59.0, "delta_g_kj_per_mol": -7.6}
{"reaction": "COC(=O)C=CC(O)Oc1ccccc1 + ClCl (chlorine) → COC(=O)C=CC(O)Oc1ccc(Cl)cc1 + Cl (hydrogen chloride)", "type": "chlorination of the aromatic ring", "heat_of_reaction_kj_per_mol": -118.3, "delta_g_kj_per_mol": -111.3}
{"reaction": "COC(=O)C=CC(O)Oc1ccccc1 + [H][H] (hydrogen) → COC(=O)CCC(O)Oc1ccccc1", "type": "hydrogenation of the C=C bond", "heat_of_reaction_kj_per_mol": -137.1, "delta_g_kj_per_mol": -96.5}
{"reaction": "COC(=O)C=CC(O)Oc1ccccc1 + C (methane) → CC=CC(=O)OC + OCOc1ccccc1", "type": "exchange of groups with methane", "heat_of_reaction_kj_per_mol": 19.2, "delta_g_kj_per_mol": 7.6}
{"reaction": "COC(=O)C=CC(O)S(C)(=O)=O + ClCl (chlorine) → COC(=O)C=CC(O)(Cl)S(C)(=O)=O + Cl (hydrogen chloride)", "type": "chlorination of a saturated carbon", "heat_of_reaction_kj_per_mol": -115.9, "delta_g_kj_per_mol": -112.6}
{"reaction": "COC(=O)C=CC(O)S(C)(=O)=O + C (methane) → C=CC(O)S(C)(=O)=O + COC(C)=O (methyl acetate)", "type": "exchange of groups with methane", "heat_of_reaction_kj_per_mol": 18.0, "delta_g_kj_per_mol": 5.9}
{"reaction": "COC(=O)C=CC(O)S(C)(=O)=O → COC(=O)C=CC(=O)S(C)(=O)=O + [H][H] (hydrogen)", "type": "loss of hydrogen from the alcohol", "heat_of_reaction_kj_per_mol": 96.0, "delta_g_kj_per_mol": 57.5}
{"reaction": "COC(=O)C=CC(O)S(C)(=O)=O + O (water) → CO (methanol) + CS(=O)(=O)C(O)C=CC(=O)O", "type": "hydrolysis of the C(=O)-O bond", "heat_of_reaction_kj_per_mol": 22.2, "delta_g_kj_per_mol": 16.9}
{"reaction": "COC(=O)C=CC(O)S(C)(=O)=O + Cl (hydrogen chloride) → COC(=O)CC(Cl)C(O)S(C)(=O)=O", "type": "addition of hydrogen chloride to the C=C bond", "heat_of_reaction_kj_per_mol": -52.2, "delta_g_kj_per_mol": -5.8}
{"reaction": "COC(=O)C=CC(O)S(C)(=O)=O + ClCl (chlorine) → CS(=O)(=O)C(O)C=CC(=O)OCCl + Cl (hydrogen chloride)", "type": "chlorination of a saturated carbon", "heat_of_reaction_kj_per_mol": -104.1, "delta_g_kj_per_mol": -101.9}
{"reaction": "COC(=O)C=CC(O)S(C)(=O)=O + O (water) → COC(=O)CC(O)C(O)S(C)(=O)=O", "type": "addition of water to the C=C bond", "heat_of_reaction_kj_per_mol": -55.2, "delta_g_kj_per_mol": -3.1}
{"reaction": "COC(=O)C=CC(O)S(C)(=O)=O + C (methane) → CC=CC(O)S(C)(=O)=O + COC=O (methyl formate)", "type": "exchange of groups with methane", "heat_of_reaction_kj_per_mol": 38.2, "delta_g_kj_per_mol": 27.5}
{"reaction": "COC(=O)C=CC(O)SC + ClCl (chlorine) → COC(=O)C=CC(O)SCCl + Cl (hydrogen chloride)", "type": "chlorination of a saturated carbon", "heat_of_reaction_kj_per_mol": -104.0, "delta_g_kj_per_mol": -100.6}
{"reaction": "COC(=O)C=CC(O)SC + Cl (hydrogen chloride) → COC(=O)CC(Cl)C(O)SC", "type": "addition of hydrogen chloride to the C=C bond", "heat_of_reaction_kj_per_mol": -57.3, "delta_g_kj_per_mol": -8.3}
{"reaction": "COC(=O)C=CC(O)SC + C=CC=C (1,3-butadiene) → COC(=O)C1CC=CCC1C(O)SC", "type": "Diels-Alder reaction with 1,3-butadiene", "heat_of_reaction_kj_per_mol": -163.4, "delta_g_kj_per_mol": -95.9}
{"reaction": "COC(=O)C=CC(O)SC + O (water) → COC(=O)C(O)CC(O)SC", "type": "addition of water to the C=C bond", "heat_of_reaction_kj_per_mol": -45.0, "delta_g_kj_per_mol": 4.8}
{"reaction": "COC(=O)C=CC(O)SC + O (water) → COC(=O)CC(O)C(O)SC", "type": "addition of water to the C=C bond", "heat_of_reaction_kj_per_mol": -45.4, "delta_g_kj_per_mol": 5.0}
{"reaction": "COC(=O)C=CC(O)SC + BrBr (bromine) → COC(=O)C(Br)C(Br)C(O)SC", "type": "addition of bromine to the C=C bond", "heat_of_reaction_kj_per_mol": -100.2, "delta_g_kj_per_mol": -50.4}
{"reaction": "COC(=O)C=CC(O)SC + Br (hydrogen bromide) → COC(=O)C(Br)CC(O)SC", "type": "addition of hydrogen bromide to the C=C bond", "heat_of_reaction_kj_per_mol": -52.7, "delta_g_kj_per_mol": -5.8}
{"reaction": "COC(=O)C=CC(O)SC + ClCl (chlorine) → CSC(O)C=CC(=O)OCCl + Cl (hydrogen chloride)", "type": "chlorination of a saturated carbon", "heat_of_reaction_kj_per_mol": -111.7, "delta_g_kj_per_mol": -109.5}
{"reaction": "COC(=O)C=CC(O)c1ccccc1 → COC(=O)C=CC(=O)c1ccccc1 + [H][H] (hydrogen)", "type": "loss of hydrogen from the alcohol", "heat_of_reaction_kj_per_mol": 55.3, "delta_g_kj_per_mol": 18.6}
{"reaction": "COC(=O)C=CC(O)c1ccccc1 + C=CC=C (1,3-butadiene) → COC(=O)C1CC=CCC1C(O)c1ccccc1", "type": "Diels-Alder reaction with 1,3-butadiene", "heat_of_reaction_kj_per_mol": -165.4, "delta_g_kj_per_mol": -97.3}
{"reaction": "COC(=O)C=CC(O)c1ccccc1 + Br (hydrogen bromide) → COC(=O)C(Br)CC(O)c1ccccc1", "type": "addition of hydrogen bromide to the C=C bond", "heat_of_reaction_kj_per_mol": -61.5, "delta_g_kj_per_mol": -15.5}
{"reaction": "COC(=O)C=CC(O)c1ccccc1 + O (water) → COC(=O)C(O)CC(O)c1ccccc1", "type": "addition of water to the C=C bond", "heat_of_reaction_kj_per_mol": -48.6, "delta_g_kj_per_mol": 2.6}
{"reaction": "COC(=O)C=CC(O)c1ccccc1 + Br (hydrogen bromide) → COC(=O)CC(Br)C(O)c1ccccc1", "type": "addition of hydrogen bromide to the C=C bond", "heat_of_reaction_kj_per_mol": -72.7, "delta_g_kj_per_mol": -24.3}
{"reaction": "COC(=O)C=CC(O)c1ccccc1 + O[N+](=O)[O-] (nitric acid) → COC(=O)C=CC(O)c1cccc([N+](=O)[O-])c1 + O (water)", "type": "nitration of the aromatic ring with nitric acid", "heat_of_reaction_kj_per_mol": -125.8, "delta_g_kj_per_mol": -115.6}
{"reaction": "COC(=O)C=CC(O)c1ccccc1 + ClCl (chlorine) → COC(=O)C=CC(O)c1ccc(Cl)cc1 + Cl (hydrogen chloride)", "type": "chlorination of the aromatic ring", "heat_of_reaction_kj_per_mol": -122.2, "delta_g_kj_per_mol": -119.4}
{"reaction": "COC(=O)C=CC(O)c1ccccc1 + Cl (hydrogen chloride) → COC(=O)CC(Cl)C(O)c1ccccc1", "type": "addition of hydrogen chloride to the C=C bond", "heat_of_reaction_kj_per_mol": -65.5, "delta_g_kj_per_mol": -17.4}
{"reaction": "COC(O)C=CCN + Cl (hydrogen chloride) → COC(O)C(Cl)CCN", "type": "addition of hydrogen chloride to the C=C bond", "heat_of_reaction_kj_per_mol": -70.5, "delta_g_kj_per_mol": -29.1}
{"reaction": "COC(O)C=CCN + O (water) → COC(O)CC(O)CN", "type": "addition of water to the C=C bond", "heat_of_reaction_kj_per_mol": -66.2, "delta_g_kj_per_mol": -18.4}
{"reaction": "COC(O)C=CCN + Cl (hydrogen chloride) → COC(O)CC(Cl)CN", "type": "addition of hydrogen chloride to the C=C bond", "heat_of_reaction_kj_per_mol": -72.8, "delta_g_kj_per_mol": -32.1}
{"reaction": "COC(O)C=CCN + C=CC=C (1,3-butadiene) → COC(O)C1CC=CCC1CN", "type": "Diels-Alder reaction with 1,3-butadiene", "heat_of_reaction_kj_per_mol": -180.8, "delta_g_kj_per_mol": -118.4}
{"reaction": "COC(O)C=CCN + O (water) → COC(O)C(O)CCN", "type": "addition of water to the C=C bond", "heat_of_reaction_kj_per_mol": -57.2, "delta_g_kj_per_mol": -10.3}
{"reaction": "COC(O)C=CCN + [H][H] (hydrogen) → COC(O)CCCN", "type": "hydrogenation of the C=C bond", "heat_of_reaction_kj_per_mol": -128.7, "delta_g_kj_per_mol": -92.5}
{"reaction": "COC(O)C=CCN + BrBr (bromine) → COC(O)C(Br)C(Br)CN", "type": "addition of bromine to the C=C bond", "heat_of_reaction_kj_per_mol": -128.2, "delta_g_kj_per_mol": -80.9}
{"reaction": "COC(O)C=CCN + ClCl (chlorine) → COC(O)(Cl)C=CCN + Cl (hydrogen chloride)", "type": "chlorination of a saturated carbon", "heat_of_reaction_kj_per_mol": -137.1, "delta_g_kj_per_mol": -141.5}
{"reaction": "COC=CC(O)c1ccc(C(F)(F)F)cc1 + O[N+](=O)[O-] (nitric acid) → COC=CC(O)c1ccc(C(F)(F)F)c([N+](=O)[O-])c1 + O (water)", "type": "nitration of the aromatic ring with nitric acid", "heat_of_reaction_kj_per_mol": -94.4, "delta_g_kj_per_mol": -86.6}
{"reaction": "COC=CC(O)c1ccc(C(F)(F)F)cc1 + C (methane) → COC=CCO + Cc1ccc(C(F)(F)F)cc1", "type": "exchange of groups with methane", "heat_of_reaction_kj_per_mol": 22.7, "delta_g_kj_per_mol": 8.1}
{"reaction": "COC=CC(O)c1ccc(C(F)(F)F)cc1 + ClCl (chlorine) → COC=CC(O)c1ccc(C(F)(F)F)c(Cl)c1 + Cl (hydrogen chloride)", "type": "chlorination of the aromatic ring", "heat_of_reaction_kj_per_mol": -110.3, "delta_g_kj_per_mol": -106.6}
{"reaction": "COC=CC(O)c1ccc(C(F)(F)F)cc1 + Cl (hydrogen chloride) → COCC(Cl)C(O)c1ccc(C(F)(F)F)cc1", "type": "addition of hydrogen chloride to the C=C bond", "heat_of_reaction_kj_per_mol": -51.7, "delta_g_kj_per_mol": -5.5}
{"reaction": "COC=CC(O)c1ccc(C(F)(F)F)cc1 + ClCl (chlorine) → COC=CC(O)c1ccc(C(F)(F)F)cc1Cl + Cl (hydrogen chloride)", "type": "chlorination of the aromatic ring", "heat_of_reaction_kj_per_mol": -119.8, "delta_g_kj_per_mol": -115.9}
{"reaction": "COC=CC(O)c1ccc(C(F)(F)F)cc1 + Br (hydrogen bromide) → COCC(Br)C(O)c1ccc(C(F)(F)F)cc1", "type": "addition of hydrogen bromide to the C=C bond", "heat_of_reaction_kj_per_mol": -57.9, "delta_g_kj_per_mol": -10.4}
{"reaction": "COC=CC(O)c1ccc(C(F)(F)F)cc1 + O (water) → COC(O)CC(O)c1ccc(C(F)(F)F)cc1", "type": "addition of water to the C=C bond", "heat_of_reaction_kj_per_mol": -70.1, "delta_g_kj_per_mol": -21.1}
{"reaction": "COC=CC(O)c1ccc(C(F)(F)F)cc1 + C=CC=C (1,3-butadiene) → COC1CC=CCC1C(O)c1ccc(C(F)(F)F)cc1", "type": "Diels-Alder reaction with 1,3-butadiene", "heat_of_reaction_kj_per_mol": -164.9, "delta_g_kj_per_mol": -100.5}
{"reaction": "COC=CC(O)c1ccccc1 + ClCl (chlorine) → COC=CC(O)(Cl)c1ccccc1 + Cl (hydrogen chloride)", "type": "chlorination of a saturated carbon", "heat_of_reaction_kj_per_mol": -130.3, "delta_g_kj_per_mol": -127.1}
{"reaction": "COC=CC(O)c1ccccc1 + BrBr (bromine) → COC(Br)C(Br)C(O)c1ccccc1", "type": "addition of bromine to the C=C bond", "heat_of_reaction_kj_per_mol": -120.2, "delta_g_kj_per_mol": -70.2}
{"reaction": "COC=CC(O)c1ccccc1 + C=CC=C (1,3-butadiene) → COC1CC=CCC1C(O)c1ccccc1", "type": "Diels-Alder reaction with 1,3-butadiene", "heat_of_reaction_kj_per_mol": -165.3, "delta_g_kj_per_mol": -102.1}
{"reaction": "COC=CC(O)c1ccccc1 + Cl (hydrogen chloride) → COC(Cl)CC(O)c1ccccc1", "type": "addition of hydrogen chloride to the C=C bond", "heat_of_reaction_kj_per_mol": -73.0, "delta_g_kj_per_mol": -28.7}
{"reaction": "COC=CC(O)c1ccccc1 + ClCl (chlorine) → COC=CC(O)c1ccc(Cl)cc1 + Cl (hydrogen chloride)", "type": "chlorination of the aromatic ring", "heat_of_reaction_kj_per_mol": -124.0, "delta_g_kj_per_mol": -121.4}
{"reaction": "COC=CC(O)c1ccccc1 + Cl (hydrogen chloride) → COCC(Cl)C(O)c1ccccc1", "type": "addition of hydrogen chloride to the C=C bond", "heat_of_reaction_kj_per_mol": -52.0, "delta_g_kj_per_mol": -4.1}
{"reaction": "COC=CC(O)c1ccccc1 + Br (hydrogen bromide) → COCC(Br)C(O)c1ccccc1", "type": "addition of hydrogen bromide to the C=C bond", "heat_of_reaction_kj_per_mol": -62.3, "delta_g_kj_per_mol": -16.2}
{"reaction": "COC=CC(O)c1ccccc1 → COC=CC(=O)c1ccccc1 + [H][H] (hydrogen)", "type": "loss of hydrogen from the alcohol", "heat_of_reaction_kj_per_mol": 38.3, "delta_g_kj_per_mol": 2.5}